**Geometry and vibrations, calculated (isolated molecules, Å, at the energy minimum)**

CC(O)(O)Oc1ccccc1, C8H10O3:

Vibrational wavenumbers, cm⁻¹: 28, 83, 136, 194, 231, 259, 305, 342, 368, 409, 419, 437, 519, 560, 594, 623, 654, 707, 760, 798, 849, 885, 923, 946, 987, 989, 1003, 1020, 1047, 1093, 1097, 1147, 1171, 1187, 1221, 1256, 1316, 1350, 1370, 1392, 1458, 1488, 1491, 1500, 1531, 1637, 1649, 3069, 3158, 3166, 3184, 3192, 3204, 3212, 3231, 3808, 3842
Zero-point energy: 4.618 eV
Entropy at 298.15 K (vibrations below 60 cm^-1 counted as 60): 413.8 J/(mol K)
Rotational constants (GHz): 2.649, 0.697, 0.626

21
C8H10O3
H -3.02 1.23 0.67
C 1.96 -1.15 -1.00
H 2.34 1.96 -2.26
H 0.03 2.16 -1.38
C 1.88 1.12 -1.77
C 0.66 -1.05 -0.52
H -1.27 -0.04 3.07
C 0.58 1.24 -1.28
H 0.18 -1.89 -0.05
C -1.75 -0.15 1.01
C -0.81 0.23 2.12
H 0.14 -0.28 2.03
O -3.02 0.41 1.17
O -1.33 0.33 -0.26
H 3.59 -0.17 -2.00
C 2.58 -0.07 -1.62
O -1.90 -1.53 1.03
H -0.64 1.31 2.10
H 2.49 -2.09 -0.89
H -2.68 -1.72 0.49
C -0.02 0.15 -0.66

CCC[C@H](C(=O)O)[C@@H]1CO1, C7H12O3:

Vibrational wavenumbers, cm⁻¹: 37, 62, 82, 88, 121, 160, 235, 253, 294, 317, 400, 448, 501, 635, 649, 741, 779, 829, 848, 884, 919, 927, 988, 1042, 1082, 1101, 1115, 1136, 1156, 1166, 1179, 1198, 1254, 1274, 1292, 1308, 1335, 1352, 1407, 1418, 1420, 1461, 1489, 1500, 1509, 1516, 1535, 1812, 3027, 3035, 3038, 3061, 3080, 3092, 3110, 3111, 3120, 3146, 3206, 3760
Zero-point energy: 5.085 eV
Entropy at 298.15 K (vibrations below 60 cm^-1 counted as 60): 438.0 J/(mol K)
Rotational constants (GHz): 1.659, 0.904, 0.676

22
C7H12O3
H -1.01 0.79 -3.29
H 0.67 -2.37 -0.60
C 0.49 -0.18 -0.64
H 3.14 -0.60 0.08
H 0.46 -0.11 1.50
C -0.27 -0.05 0.68
H -1.79 1.29 -0.01
H -2.34 2.28 2.21
O -0.34 0.88 -2.60
O -1.32 -1.03 -1.97
H -0.94 -0.91 0.78
C -1.78 1.35 2.13
C -0.49 -0.18 -1.79
O 2.32 -1.55 -1.63
H 3.08 -2.43 0.15
H -1.07 1.32 2.96
H -2.48 0.52 2.27
H 1.18 0.65 -0.77
C 1.27 -1.47 -0.67
C 2.67 -1.51 -0.25
H -0.39 2.09 0.66
C -1.06 1.24 0.80